## Heats of reaction, computed (isolated molecules, 298.15 K, ±0.9 kcal/mol)

| reaction | type | reaction enthalpy (kcal/mol) |
| --- | --- | --- |
| CSc1cccc(C=CCC(N)=O)c1 + nitric acid (O[N+](=O)[O-]) → CSc1cc(C=CCC(N)=O)cc([N+](=O)[O-])c1 + water (O) | nitration of the aromatic ring with nitric acid | -29.9 |